# Electron affinities of radicals (calculated, isolated molecules, 298.15 K, ±0.02 eV)

radical,anion,electron affinity (eV)
C#CCCC(C)NC([CH2])=O,C#CCCC(C)NC([CH2-])=O,1.667
NC(=O)[CH]CC(Br)Cc1ccccc1,NC(=O)[CH-]CC(Br)Cc1ccccc1,2.036
C#CCCC(C)[N]C(C)=O,C#CCCC(C)[N-]C(C)=O,2.869
[NH]C(=O)CCC(Br)Cc1ccccc1,[NH-]C(=O)CCC(Br)Cc1ccccc1,3.151
[C]#CCCC(C)NC(C)=O,[C-]#CCCC(C)NC(C)=O,3.545